## Calculated reaction enthalpies from bond strengths (gas phase, 298.15 K, bond dissociation enthalpies in kcal/mol, ±0.5 kcal/mol)

N#CCCCB(O)O + hydrogen peroxide, OO -> N#CCCO + OCB(O)O: ΔH -48.6 kcal/mol
  broken: C-C in N#CCCCB(O)O 86.3, O-O in hydrogen peroxide, OO 50.1
  formed: C-O in N#CCCO 95.6, C-O in OCB(O)O 89.4